Distorted molecules: calculated forces (kJ/mol/nm, ±9) and positions (nm); atoms in the order of the SMILES, hydrogens last

# NC/C(=N/O)C1CC1

Energy above the relaxed shape: 28.8 kJ/mol

{"atoms": ["N", "C", "C", "N", "O", "C", "C", "C", "H", "H", "H", "H", "H", "H", "H", "H", "H", "H"],
 "forces": [[-404.0, 1506.0, -809.0], [-630.0, 815.0, 812.0], [-496.0, -22.0, -1558.0], [253.0, -9.0, 1692.0], [586.0, -340.0, 1082.0], [-1501.0, -155.0, -2647.0], [1193.0, -1787.0, 1078.0], [584.0, 2948.0, 790.0], [259.0, -1463.0, 593.0], [97.0, -173.0, -7.0], [391.0, 260.0, -976.0], [389.0, -932.0, 386.0], [-278.0, 172.0, -1071.0], [548.0, 208.0, 179.0], [65.0, 94.0, 126.0], [33.0, -190.0, 183.0], [-572.0, -809.0, -104.0], [-515.0, -121.0, 251.0]],
 "positions": [[0.18, 0.1036, 0.001], [0.1345, -0.0046, -0.0884], [-0.0151, -0.0145, -0.0824], [-0.0712, 0.0078, -0.1992], [-0.2126, 0.0039, -0.1896], [-0.0868, -0.0557, 0.0402], [-0.0174, -0.0954, 0.1611], [-0.0903, 0.0292, 0.1598], [0.1529, 0.1972, -0.0404], [0.2809, 0.1071, 0.004], [0.16, 0.006, -0.1908], [0.1778, -0.0945, -0.0527], [-0.2384, 0.0189, -0.2786], [-0.1819, -0.1054, 0.0161], [0.0903, -0.0924, 0.1601], [-0.0603, -0.1788, 0.2134], [-0.0279, 0.1213, 0.1594], [-0.1819, 0.0404, 0.2127]]}

Bond to hydrogen, length, relaxed length, force on H away from its neighbour:
N1–H9 0.1059 0.1012 -1592
N1–H10 0.1010 0.1012 91
C2–H11 0.1061 0.1091 1062
C2–H12 0.1060 0.1091 1080
O5–H13 0.0939 0.0959 1119
C6–H14 0.1100 0.1078 -607
C7–H15 0.1077 0.1078 66
C7–H16 0.1074 0.1079 224
C8–H17 0.1112 0.1077 -990
C8–H18 0.1064 0.1080 556

# O=C1OC[C@H](S)[C@@H]1c1ccccc1

Energy above the relaxed shape: 457.6 kJ/mol

{"atoms": ["O", "C", "O", "C", "C", "S", "C", "C", "C", "C", "C", "C", "C", "H", "H", "H", "H", "H", "H", "H", "H", "H", "H"],
 "forces": [[2849.0, -685.0, 437.0], [-3496.0, 1688.0, 2009.0], [4169.0, 199.0, 758.0], [-11358.0, 3848.0, 6853.0], [-235.0, -7462.0, -5679.0], [672.0, 1052.0, 983.0], [4286.0, -949.0, 439.0], [-227.0, 2432.0, 1686.0], [753.0, -3453.0, -6040.0], [2844.0, 4658.0, -2297.0], [-1668.0, 2428.0, 3464.0], [-1755.0, -124.0, 1085.0], [-1340.0, 2912.0, 2352.0], [1833.0, 863.0, -2048.0], [367.0, -116.0, -749.0], [2245.0, 1804.0, -2945.0], [-237.0, -258.0, 174.0], [-1021.0, -385.0, -107.0], [-875.0, -341.0, 2933.0], [1024.0, -4410.0, -2274.0], [-904.0, -2497.0, 1446.0], [1513.0, -231.0, -1479.0], [560.0, -973.0, -1001.0]],
 "positions": [[0.2218, 0.2281, 0.0821], [0.1343, 0.1948, 0.0133], [0.0172, 0.2807, 0.0274], [-0.0656, 0.2381, -0.0656], [-0.0135, 0.1528, -0.1492], [-0.1303, 0.0373, -0.2533], [0.0861, 0.0802, -0.0731], [0.0475, -0.0426, 0.006], [0.0737, -0.1644, -0.0341], [0.0166, -0.284, 0.0215], [-0.0316, -0.2781, 0.1404], [-0.0472, -0.1526, 0.2021], [-0.0113, -0.0409, 0.1319], [-0.1596, 0.179, 0.0088], [-0.1288, 0.3213, -0.0973], [0.0206, 0.1981, -0.2313], [-0.1661, -0.0325, -0.1463], [0.1808, 0.0586, -0.1287], [0.1196, -0.1686, -0.1482], [0.0507, -0.3669, -0.0164], [-0.0629, -0.3605, 0.1895], [-0.1117, -0.1412, 0.2973], [-0.0387, 0.0556, 0.1856]]}

Bond to hydrogen, length, relaxed length, force on H away from its neighbour:
C4–H14 0.1337 0.1091 -2811
C4–H15 0.1092 0.1086 -83
C5–H16 0.0998 0.1090 4010
S6–H17 0.1327 0.1339 340
C7–H18 0.1119 0.1086 -736
C9–H19 0.1231 0.1082 -3034
C10–H20 0.0973 0.1080 5001
C11–H21 0.1009 0.1081 3023
C12–H22 0.1156 0.1080 -2086
C13–H23 0.1138 0.1083 -1432